Bond dissociation enthalpies of CCC(C)CCC1CC1 (calculated, isolated molecules, 298.15 K, ±0.5 kcal/mol)

| bond | radicals formed | bond dissociation enthalpy (kcal/mol) |
| --- | --- | --- |
| C-C | [CH2]C(C)CC + [CH2]C1CC1 | 85.7 |
| C-C | [CH2]C + C[CH]CCC1CC1 | 86.2 |
| C-C | C[CH]CC + [CH2]CC1CC1 | 86.7 |
| C-C | CC[CH]CCC1CC1 + [CH3] | 87.4 |
| C-C | [CH3] + [CH2]C(C)CCC1CC1 | 88.9 |
| C-H | CCC(C)C[CH]C1CC1 + [H] | 96.3 |
| C-H | CC[C](C)CCC1CC1 + [H] | 96.8 |
| C-C | [CH2]CC(C)CC + [CH]1CC1 | 98.0 |
| C-H | C[CH]C(C)CCC1CC1 + [H] | 98.4 |
| C-H | CCC(C)[CH]CC1CC1 + [H] | 99.2 |
| C-H | [CH2]CC(C)CCC1CC1 + [H] | 100.8 |
| C-H | [CH2]C(CC)CCC1CC1 + [H] | 101.1 |
| C-H | CCC(C)CC[C]1CC1 + [H] | 105.8 |
| C-H | CCC(C)CCC1[CH]C1 + [H] | 108.6 |